**Calculated dissociation curves (isolated molecules, molecules kept rigid in the shapes that they have in contact, zero with the same shapes far apart, ±0.1 kcal/mol)**

Cl[C@@H]1CCCO1 and C1CCOC1, C···O

| distance (Å) | energy (kcal/mol) |
| --- | --- |
| 2.79 | -2.4 |
| 2.99 | -4.6 |
| 3.19 | -5.1 |
| 3.39 | -4.8 |
| 3.59 | -4.2 |
| 3.89 | -3.3 |
| 4.19 | -2.5 |
| 4.69 | -1.5 |
| 5.19 | -1.0 |
| 6.19 | -0.5 |
| 7.19 | -0.2 |
| 9.19 | -0.1 |

O=c1cc[nH]c(=O)[nH]1 and O=c1cccc[nH]1, H···O

| distance (Å) | energy (kcal/mol) |
| --- | --- |
| 1.34 | -4.6 |
| 1.54 | -15.8 |
| 1.74 | -18.2 |
| 1.94 | -17.0 |
| 2.14 | -14.5 |
| 2.44 | -10.8 |
| 2.74 | -7.7 |
| 3.24 | -4.4 |
| 3.74 | -2.6 |
| 4.74 | -1.0 |
| 5.74 | -0.4 |
| 7.74 | -0.1 |

CN(C)CO[SiH3] and c1cc[nH]c1, O···H

| distance (Å) | energy (kcal/mol) |
| --- | --- |
| 1.55 | -2.3 |
| 1.75 | -5.9 |
| 1.95 | -6.7 |
| 2.15 | -6.3 |
| 2.35 | -5.5 |
| 2.65 | -4.2 |
| 2.95 | -3.1 |
| 3.45 | -1.9 |
| 3.95 | -1.2 |
| 4.95 | -0.5 |
| 5.95 | -0.2 |
| 7.95 | -0.1 |

c1ccccc1 and CC=O, C···C

| distance (Å) | energy (kcal/mol) |
| --- | --- |
| 2.90 | -1.8 |
| 3.10 | -3.3 |
| 3.30 | -3.7 |
| 3.50 | -3.5 |
| 3.70 | -3.1 |
| 4.00 | -2.4 |
| 4.30 | -1.8 |
| 4.80 | -1.1 |
| 5.30 | -0.7 |
| 6.30 | -0.3 |
| 7.30 | -0.2 |
| 9.30 | -0.1 |

F[C@@H]1O[C@@H]1Cl and NC=O, O···H

| distance (Å) | energy (kcal/mol) |
| --- | --- |
| 1.65 | -4.2 |
| 1.85 | -8.2 |
| 2.05 | -9.1 |
| 2.25 | -8.6 |
| 2.45 | -7.6 |
| 2.75 | -6.0 |
| 3.05 | -4.6 |
| 3.55 | -3.0 |
| 4.05 | -2.1 |
| 5.05 | -1.1 |
| 6.05 | -0.6 |
| 8.05 | -0.3 |

CC(C)=NO and C1CO1, H···O

| distance (Å) | energy (kcal/mol) |
| --- | --- |
| 1.42 | -1.5 |
| 1.62 | -7.6 |
| 1.82 | -8.9 |
| 2.02 | -8.2 |
| 2.22 | -7.0 |
| 2.52 | -5.1 |
| 2.82 | -3.6 |
| 3.32 | -2.0 |
| 3.82 | -1.2 |
| 4.82 | -0.4 |
| 5.82 | -0.2 |
| 7.82 | -0.1 |